Computed reaction enthalpies from bond strengths (isolated molecules, 298.15 K, bond dissociation enthalpies in kcal/mol, ±0.5 kcal/mol):

C=CC(=O)OCC1CCC1 + hydrogen bromide (Br) → C=CC(=O)OCBr + cyclobutane (C1CCC1)
Broken: C-C in C=CC(=O)OCC1CCC1 90.1, Br-H in hydrogen bromide (Br) 87.2
Formed: C-Br in C=CC(=O)OCBr 67.1, C-H in cyclobutane (C1CCC1) 99.8
ΔH = 177.3 - 166.9 = 10.4 kcal/mol